**Geometry and vibrations of C=C[C@H](N/C=C/c1ccc(N)cc1)[Si](C)(C)C, C14H22N2Si (calculated, gas phase, Å, at the energy minimum)**

Vibrational wavenumbers, cm⁻¹: 26, 28, 37, 62, 73, 93, 116, 134, 143, 157, 169, 177, 184, 189, 210, 213, 240, 250, 279, 305, 331, 350, 396, 410, 415, 440, 469, 520, 554, 614, 636, 649, 654, 663, 680, 700, 704, 733, 735, 767, 796, 814, 825, 828, 850, 864, 866, 873, 899, 919, 942, 948, 953, 966, 1001, 1021, 1031, 1092, 1110, 1145, 1159, 1198, 1212, 1258, 1286, 1288, 1294, 1300, 1303, 1318, 1328, 1340, 1356, 1366, 1445, 1458, 1462, 1462, 1467, 1469, 1473, 1479, 1518, 1557, 1625, 1656, 1673, 1680, 1705, 3001, 3024, 3027, 3029, 3105, 3108, 3110, 3111, 3116, 3118, 3138, 3152, 3162, 3163, 3166, 3170, 3180, 3186, 3240, 3558, 3611, 3659
Zero-point energy: 864.4 kJ/mol
Entropy at 298.15 K (vibrations below 60 cm^-1 counted as 60): 618.3 J/(mol K)
Rotational constants (GHz): 1.133, 0.144, 0.139

39
C14H22N2Si
C -0.185 -2.863 0.033
C 0.977 -2.213 0.046
C 1.285 -0.956 -0.719
N 0.142 -0.273 -1.292
C -0.784 0.383 -0.494
C -0.683 0.610 0.826
C -1.636 1.405 1.603
C -1.711 1.232 2.988
C -2.614 1.942 3.767
C -3.484 2.860 3.181
N -4.358 3.626 3.966
C -3.408 3.058 1.801
C -2.497 2.350 1.032
Si 2.545 -1.275 -2.110
C 3.923 -2.349 -1.454
C 1.658 -2.151 -3.502
C 3.212 0.367 -2.687
H -0.317 -3.779 0.590
H -1.038 -2.481 -0.511
H 1.802 -2.617 0.624
H 1.779 -0.250 -0.041
H -0.252 -0.707 -2.110
H -1.633 0.763 -1.050
H 0.127 0.155 1.382
H -1.052 0.517 3.465
H -2.644 1.785 4.838
H -4.616 3.180 4.832
H -5.178 3.936 3.471
H -4.053 3.790 1.332
H -2.443 2.554 -0.029
H 4.704 -2.470 -2.207
H 4.384 -1.907 -0.569
H 3.562 -3.342 -1.186
H 0.924 -1.507 -3.989
H 1.145 -3.044 -3.140
H 2.369 -2.464 -4.268
H 3.877 0.244 -3.543
H 3.776 0.861 -1.895
H 2.397 1.030 -2.981